Bonds broken and formed (computed, isolated molecules, 298.15 K, bond dissociation enthalpies in kJ/mol, ±3 kJ/mol):

O=C1CC(=O)N(c2ccc([N+](=O)[O-])cc2)C(=O)N1 + Br → O=[N+]([O-])c1ccc(Br)cc1 + O=C1CC(=O)NC(=O)N1: ΔH -2 kJ/mol
  broken: C-N in O=C1CC(=O)N(c2ccc([N+](=O)[O-])cc2)C(=O)N1 479, Br-H in Br 365
  formed: C-Br in O=[N+]([O-])c1ccc(Br)cc1 342, N-H in O=C1CC(=O)NC(=O)N1 504